## Computed reaction energies (gas phase, 298.15 K, from a machine-learned potential, ±2 kJ/mol)

reaction: ΔH (kJ/mol); ΔG (kJ/mol)
- NCC=CCC=O + [H][H] (hydrogen) = NCC=CCCO: -77; -35
- NCC=CCC=O + ClCl (chlorine) = NC(Cl)C=CCC=O + Cl (hydrogen chloride): -143; -140